## Calculated conformers (isolated molecules, atoms numbered as in the SMILES, hydrogens last, machine-learned potential, ±0.1 kcal/mol)

### CP(C)NC(=O)c1nc(C=O)nn1C#COC(F)(F)F

| conformer | shape | energy above the lowest (kcal/mol) |
| --- | --- | --- |
| 1 | C1-P2-N4-C5 51°; P2-N4-C5-O6 0°; N4-C5-C7-N8 0°; N8-C9-C10-O11 0°; C15-O16-C17-F18 180° | 0.00 |
| 2 | C1-P2-N4-C5 51°; P2-N4-C5-O6 0°; N4-C5-C7-N8 -1°; N8-C9-C10-O11 180°; C15-O16-C17-F18 -180° | 0.37 |
| 3 | C1-P2-N4-C5 51°; P2-N4-C5-O6 0°; N4-C5-C7-N8 1°; N8-C9-C10-O11 -179°; C15-O16-C17-F18 60° | 0.37 |
| 4 | C1-P2-N4-C5 79°; P2-N4-C5-O6 -5°; N4-C5-C7-N8 0°; N8-C9-C10-O11 0°; C15-O16-C17-F18 -179° | 0.93 |
| 5 | C1-P2-N4-C5 52°; P2-N4-C5-O6 0°; N4-C5-C7-N8 1°; N8-C9-C10-O11 -180°; C15-O16-C17-F18 -180° | 1.00 |

### CP(C)NC(=O)c1ncccc1F

| conformer | shape | energy above the lowest (kcal/mol) |
| --- | --- | --- |
| 1 | C1-P2-N4-C5 51°; P2-N4-C5-O6 1°; N4-C5-C7-N8 0°; hydrogen bond N4-H···N8 2.12 Å | 0.00 |
| 2 | C1-P2-N4-C5 79°; P2-N4-C5-O6 -5°; N4-C5-C7-N8 2° | 2.12 |
| 3 | C1-P2-N4-C5 -111°; P2-N4-C5-O6 -172°; N4-C5-C7-N8 52° | 4.52 |
| 4 | C1-P2-N4-C5 52°; P2-N4-C5-O6 0°; N4-C5-C7-N8 -180° | 5.13 |

### CP(C)NC(=O)n1nnc2c1SCC[C@@H]2/C=C/C=N/O

| conformer | shape | energy above the lowest (kcal/mol) |
| --- | --- | --- |
| 1 | C1-P2-N4-C5 -51°; P2-N4-C5-O6 1°; N4-C5-N7-N8 -3°; C14-C15-C16-C17 -117°; C16-C17-C18-N19 -179° | 0.00 |
| 2 | C1-P2-N4-C5 -52°; P2-N4-C5-O6 0°; N4-C5-N7-N8 3°; C14-C15-C16-C17 114°; C16-C17-C18-N19 -180°; hydrogen bond N4-H···N8 2.16 Å | 0.68 |
| 3 | C1-P2-N4-C5 -52°; P2-N4-C5-O6 2°; N4-C5-N7-N8 -2°; C14-C15-C16-C17 116°; C16-C17-C18-N19 179°; hydrogen bond N4-H···N8 2.16 Å | 0.98 |
| 4 | C1-P2-N4-C5 51°; P2-N4-C5-O6 1°; N4-C5-N7-N8 5°; C14-C15-C16-C17 -113°; C16-C17-C18-N19 -179° | 1.74 |
| 5 | C1-P2-N4-C5 -51°; P2-N4-C5-O6 -1°; N4-C5-N7-N8 -3°; C14-C15-C16-C17 -117°; C16-C17-C18-N19 -24° | 2.72 |

### CP(C)NC(=O)n1nnc2c1SCC[C@@H]2/C=C/C=N\O

| conformer | shape | energy above the lowest (kcal/mol) |
| --- | --- | --- |
| 1 | C1-P2-N4-C5 -53°; P2-N4-C5-O6 1°; N4-C5-N7-N8 2°; C14-C15-C16-C17 109°; C16-C17-C18-N19 179°; hydrogen bond N4-H···N8 2.16 Å | 0.00 |
| 2 | C1-P2-N4-C5 -145°; P2-N4-C5-O6 -1°; N4-C5-N7-N8 4°; C14-C15-C16-C17 7°; C16-C17-C18-N19 -179°; hydrogen bond N4-H···N8 2.15 Å | 2.31 |
| 3 | C1-P2-N4-C5 52°; P2-N4-C5-O6 0°; N4-C5-N7-N8 5°; C14-C15-C16-C17 115°; C16-C17-C18-N19 5° | 2.79 |
| 4 | C1-P2-N4-C5 50°; P2-N4-C5-O6 2°; N4-C5-N7-N8 5°; C14-C15-C16-C17 -117°; C16-C17-C18-N19 -4° | 3.60 |
| 5 | C1-P2-N4-C5 -84°; P2-N4-C5-O6 4°; N4-C5-N7-N8 -3°; C14-C15-C16-C17 -118°; C16-C17-C18-N19 -3° | 3.90 |

### CP(C)NC(=O)n1nnc2c1SCC[C@@H]2/C=C\C=N/O

| conformer | shape | energy above the lowest (kcal/mol) |
| --- | --- | --- |
| 1 | C1-P2-N4-C5 51°; P2-N4-C5-O6 0°; N4-C5-N7-N8 3°; C14-C15-C16-C17 105°; C16-C17-C18-N19 -178° | 0.00 |
| 2 | C1-P2-N4-C5 51°; P2-N4-C5-O6 0°; N4-C5-N7-N8 4°; C14-C15-C16-C17 112°; C16-C17-C18-N19 -175° | 0.01 |
| 3 | C1-P2-N4-C5 -52°; P2-N4-C5-O6 1°; N4-C5-N7-N8 3°; C14-C15-C16-C17 90°; C16-C17-C18-N19 -176°; hydrogen bond N4-H···N8 2.16 Å | 0.02 |
| 4 | C1-P2-N4-C5 112°; P2-N4-C5-O6 -1°; N4-C5-N7-N8 -3°; C14-C15-C16-C17 95°; C16-C17-C18-N19 -177° | 2.44 |

### CP(C)NC(=O)n1nnc2c1SCC[C@@H]2/C=C\C=N\O

| conformer | shape | energy above the lowest (kcal/mol) |
| --- | --- | --- |
| 1 | C1-P2-N4-C5 51°; P2-N4-C5-O6 1°; N4-C5-N7-N8 4°; C14-C15-C16-C17 110°; C16-C17-C18-N19 -178° | 0.00 |
| 2 | C1-P2-N4-C5 -106°; P2-N4-C5-O6 2°; N4-C5-N7-N8 3°; C14-C15-C16-C17 110°; C16-C17-C18-N19 -178° | 2.11 |
| 3 | C1-P2-N4-C5 96°; P2-N4-C5-O6 -4°; N4-C5-N7-N8 -3°; C14-C15-C16-C17 148°; C16-C17-C18-N19 -177° | 2.36 |
| 4 | C1-P2-N4-C5 175°; P2-N4-C5-O6 2°; N4-C5-N7-N8 -3°; C14-C15-C16-C17 111°; C16-C17-C18-N19 -179° | 2.39 |
| 5 | C1-P2-N4-C5 -174°; P2-N4-C5-O6 -4°; N4-C5-N7-N8 4°; C14-C15-C16-C17 91°; C16-C17-C18-N19 -23° | 3.10 |